Isomers of C14H14ClNO (computed, isolated molecules, 298.15 K, machine-learned potential, ±0.03 eV)

isomer	enthalpy above the lowest of these (eV)
N[C@](O)(Cc1ccccc1)c1ccc(Cl)cc1	0.000
OC[C@H](Cc1ccc(Cl)cc1)c1ccncc1	0.513
C=C[C@H](CC#N)OC/C=C/c1ccc(Cl)cc1	2.086